**Calculated bond lengths and angles (isolated molecules, atoms numbered as in the SMILES, hydrogens last)**

CC#CCC(=O)/C=C(\O)[SiH3]:

| bond | length (Å) |
| --- | --- |
| C1-C2 | 1.460 |
| C2#C3 | 1.206 |
| C3-C4 | 1.459 |
| C4-C5 | 1.522 |
| C5=O6 | 1.235 |
| C5-C7 | 1.447 |
| C7=C8 | 1.363 |
| C8-O9 | 1.336 |
| C8-Si10 | 1.882 |

| angle | value (degrees) |
| --- | --- |
| C1-C2-C3 | 179.8 |
| C2-C3-C4 | 178.9 |
| C3-C4-C5 | 115.2 |
| C4-C5-O6 | 118.1 |
| C4-C5-C7 | 119.8 |
| O6-C5-C7 | 122.1 |
| C5-C7-C8 | 120.9 |
| C7-C8-O9 | 122.6 |
| C7-C8-Si10 | 122.8 |
| O9-C8-Si10 | 114.6 |

CC#CCC(=O)/C=C(/O)c1ccc(OC)cc1:

| bond | length (Å) |
| --- | --- |
| C1-C2 | 1.460 |
| C2#C3 | 1.206 |
| C3-C4 | 1.460 |
| C4-C5 | 1.531 |
| C5=O6 | 1.217 |
| C5-C7 | 1.463 |
| C7=C8 | 1.349 |
| C8-O9 | 1.361 |
| C8-C10 | 1.472 |
| C10:C11 | 1.401 |
| C11:C12 | 1.382 |
| C12:C13 | 1.396 |
| C13-O14 | 1.355 |
| O14-C15 | 1.416 |
| C13:C16 | 1.394 |
| C16:C17 | 1.389 |
| C17:C10 | 1.390 |

| angle | value (degrees) |
| --- | --- |
| C1-C2-C3 | 179.8 |
| C2-C3-C4 | 178.3 |
| C3-C4-C5 | 113.5 |
| C4-C5-O6 | 119.2 |
| C4-C5-C7 | 115.0 |
| O6-C5-C7 | 125.8 |
| C5-C7-C8 | 126.4 |
| C7-C8-O9 | 116.5 |
| C7-C8-C10 | 128.6 |
| O9-C8-C10 | 114.9 |
| C8-C10-C11 | 119.6 |
| C8-C10-C17 | 121.6 |
| C11-C10-C17 | 118.7 |
| C10-C11-C12 | 120.9 |